Computed isomers (gas phase, 298.15 K, machine-learned potential, ±0.011 eV)

**C11H20N2O2**

| isomer | enthalpy above the lowest of these (eV) |
| --- | --- |
| O=[N+]([O-])[C@@H]1C[C@H]2CCCCCC[C@@H]2CN1 | 0.000 |
| O=[N+]([O-])[C@@H]1C[C@@H]2CCCCCC[C@H]2CN1 | 0.116 |
| O=[N+]([O-])[C@@H]1C[C@@H]2CCCCCC[C@@H]2CN1 | 0.139 |
| O=[N+]([O-])[C@@H]1C[C@H]2CCCCCC[C@H]2CN1 | 0.211 |

**C9H13F**

| isomer | enthalpy above the lowest of these (eV) |
| --- | --- |
| FC/C=C/C=C/C1CCC1 | 0.000 |
| FC/C=C/C=C\C1CCC1 | 0.060 |
| FC/C=C\C=C\C1CCC1 | 0.072 |
| FC/C=C\C=C/C1CCC1 | 0.139 |

**C10H16N4O4**

| isomer | enthalpy above the lowest of these (eV) |
| --- | --- |
| NCCO[C@@H](O)[C@H]1CCc2ncn(/C=N/O)c2O1 | 0.000 |
| NCCO[C@@H](O)[C@@H]1CCc2ncn(/C=N\O)c2O1 | 0.059 |
| NCCO[C@@H](O)[C@H]1CCc2ncn(/C=N\O)c2O1 | 0.107 |
| NCCO[C@@H](O)[C@@H]1CCc2ncn(/C=N/O)c2O1 | 0.122 |